Geometry (calculated, gas phase, Å, at the energy minimum)

26
C11H10F2O3
C -1.2366 -0.3352 3.7341
H -1.0272 -1.6386 2.0460
H 1.3981 1.6961 0.0275
C -0.7022 -0.7803 -2.0544
H 0.6592 0.2279 4.6543
C -0.1047 0.1844 0.0788
F -0.2422 -1.2346 5.6698
H 2.2499 0.5595 -4.3818
C 0.2240 0.0508 -2.6908
C -1.2596 -0.5915 2.2474
F 0.7932 -1.5573 3.7721
H -1.5849 -1.3610 -0.2103
H -2.2629 -0.3794 1.8804
H -1.2807 -1.4659 -2.6558
H 0.9840 1.8005 -4.5710
C 1.2288 0.7478 -4.7149
O -2.1696 0.1207 4.3419
O 0.3081 -0.0868 -4.0320
H 1.7076 1.5974 -2.4164
C 0.8157 1.0071 -0.5675
C -0.2425 0.2944 1.5468
C 0.9876 0.9491 -1.9428
C -0.8626 -0.7116 -0.6842
C 0.0597 -0.6636 4.4874
H 1.1364 0.4933 -5.7647
O 0.4235 1.0770 2.1999
SMILES: COc1ccc(C(=O)CC(=O)C(F)F)cc1

31
C10H11BrF3NO5
O 1.8836 0.0418 -4.3966
H -1.4944 2.5076 1.4713
C -0.5765 -0.5041 2.5120
C -0.1343 0.6964 0.2816
H 0.0427 0.2251 4.4514
C 1.3052 -2.0070 -6.0541
C -0.3431 0.8111 1.7792
Br -0.1540 2.9860 4.2937
H 1.7073 -0.3578 0.4249
H 0.3398 -1.3629 -0.0098
N -1.4788 1.6653 2.0286
H -1.1803 -1.0644 4.5214
H -1.4308 -1.0212 2.0742
H 0.5793 1.2690 2.1766
C 0.9740 -1.1848 -2.5514
C -1.7896 1.8755 3.3538
F 0.8984 -3.1608 -6.5536
C 1.3642 -0.9334 -3.9490
O -1.9095 0.7577 4.1077
C 0.8062 -0.3931 -0.1958
O 1.0295 -2.0437 -4.7134
H 1.5829 0.7113 -1.9492
C 1.1586 -0.2345 -1.6350
H 0.3000 -1.1485 2.4481
F 0.6590 -1.0308 -6.6673
H -2.9194 2.9535 4.3961
O -0.6565 1.4746 -0.4803
F 2.5995 -1.8786 -6.2915
O -2.8541 2.6859 3.4738
H 0.5372 -2.1457 -2.3200
C -0.8463 -0.1896 3.9727
SMILES: O=C(/C=C/CC(=O)[C@@H]1CCO[C@@](O)(Br)N1)OC(F)(F)F

51
C17H28N4O2
C -0.1351 -4.3231 2.3821
H 0.0681 -2.4770 -0.5146
O -2.7928 1.2526 1.4377
H -3.1948 0.4600 -3.5993
C -2.9110 2.2595 -1.9120
C 1.3978 -0.3041 0.3512
H -0.4214 3.0383 -3.1218
H 1.1503 -3.7899 -0.0281
H 1.1977 3.9960 -0.5476
H 2.2769 0.7992 -2.0707
C 2.3464 0.8576 0.0721
N -3.0140 1.3291 -4.0902
N -3.2362 2.4240 -3.2045
N -0.9510 1.7761 2.4493
C -0.8668 2.2477 1.1659
H -4.1331 2.8465 -3.3752
N -2.0633 1.2018 2.6213
H 1.7799 -0.1318 2.4783
H 1.5320 -1.0614 -0.4225
H -0.5306 3.7844 -0.8735
H 0.7955 1.8633 -3.6465
C 0.9942 -2.1470 2.2522
H 3.1877 -2.2014 2.6856
H 0.8149 -4.8548 2.3122
C 0.1659 -3.3485 0.1287
H 2.8382 2.3266 -1.4260
H 0.3624 0.0376 0.2787
C -2.0308 1.9173 0.5256
H 3.3725 0.4819 0.0914
H -0.0455 1.3469 -1.3633
C -1.4197 -2.2872 1.7263
H -1.4148 -1.3536 1.1624
C -0.0779 -3.0096 1.5981
H -0.3428 -4.1378 3.4368
O 0.2439 2.8875 0.8195
H 2.7441 -2.6484 0.9789
H -2.2322 -2.9094 1.3463
H 1.2928 3.4613 -3.1064
C 0.3808 3.2754 -0.5571
C 0.7072 2.1260 -1.4999
H -0.5773 -4.0788 -0.1954
C -2.5255 2.0879 -0.7761
H 2.2663 1.5878 0.8776
H -1.6353 -2.0436 2.7674
C 2.1002 1.5317 -1.2768
C 2.4564 -2.1470 1.8930
H -2.0324 1.3438 -4.3357
H -0.9207 -4.9717 1.9909
C 1.6352 -0.8926 1.7197
C 0.5807 2.6532 -2.9271
H 0.8170 -2.0826 3.3209
SMILES: C[C@@H](CCC[C@@H]1C[C@@H]1C(C)(C)C)COc1nnoc1C#CNN